Computed electron affinities of radicals (isolated molecules, 298.15 K, machine-learned potential, ±0.5 kcal/mol):

radical	anion	electron affinity (kcal/mol)
[O]C(C=CC(F)(F)F)CCO	[O-]C(C=CC(F)(F)F)CCO	72.4
[O]C(C=CCCO)CF	[O-]C(C=CCCO)CF	67.9